## Calculated conformers (gas phase, atoms numbered as in the SMILES, hydrogens last, ±0.1 kcal/mol)

### C=C(/C=C\c1ccncc1)C(C)(C)C

conformer: shape | ΔE (kcal/mol)
- 1: C1-C2-C3-C4 -50°; C3-C4-C5-C6 -38°; C1-C2-C11-C12 127° | 0.00
- 2: C1-C2-C3-C4 -51°; C3-C4-C5-C6 144°; C1-C2-C11-C12 -121° | 0.03
- 3: C1-C2-C3-C4 -84°; C3-C4-C5-C6 20°; C1-C2-C11-C12 118° | 0.62

### NCCO[N+](=O)[O-]

- 1: H8-N1-C2-C3 -175°; N1-C2-C3-O4 -66°; C2-C3-O4-N5 178°; C3-O4-N5-O6 2° | 0.00
- 2: H8-N1-C2-C3 59°; N1-C2-C3-O4 -64°; C2-C3-O4-N5 177°; C3-O4-N5-O6 1° | 0.34
- 3: H8-N1-C2-C3 64°; N1-C2-C3-O4 -63°; C2-C3-O4-N5 -82°; C3-O4-N5-O6 175° | 0.45
- 4: H8-N1-C2-C3 -164°; N1-C2-C3-O4 179°; C2-C3-O4-N5 80°; C3-O4-N5-O6 -177° | 1.08
- 5: H8-N1-C2-C3 60°; N1-C2-C3-O4 180°; C2-C3-O4-N5 -180°; C3-O4-N5-O6 180° | 1.31

### COC(=O)[C@H](N)S(C)(=O)=O

- 1: C1-O2-C3-O4 -2°; O2-C3-C5-N6 18°; C3-C5-N6-H15 -171°; C3-C5-S7-C8 -69° | 0.00
- 2: C1-O2-C3-O4 3°; O2-C3-C5-N6 -166°; C3-C5-N6-H15 -161°; C3-C5-S7-C8 -82° | 0.44
- 3: C1-O2-C3-O4 6°; O2-C3-C5-N6 -147°; C3-C5-N6-H15 -13°; C3-C5-S7-C8 79° | 1.85
- 4: C1-O2-C3-O4 5°; O2-C3-C5-N6 -156°; C3-C5-N6-H15 71°; C3-C5-S7-C8 -173° | 2.30
- 5: C1-O2-C3-O4 0°; O2-C3-C5-N6 -87°; C3-C5-N6-H15 60°; C3-C5-S7-C8 61° | 3.35

### OCCCN1CC[C@H]2CC[C@](CO)(B(O)O)[C@H]2[C@H]1/C=N/O

- 1: H22-O1-C2-C3 69°; O1-C2-C3-C4 63°; C2-C3-C4-N5 -178°; C3-C4-N5-C6 68°; C10-C11-C12-O13 -67°; C4 on N5 equatorial; C9 on C8 equatorial; C11 on C17 axial; C19 on C18 equatorial; hydrogen bond O16-H···O13 1.89 Å | 0.00
- 2: H22-O1-C2-C3 65°; O1-C2-C3-C4 62°; C2-C3-C4-N5 -168°; C3-C4-N5-C6 -70°; C10-C11-C12-O13 -66°; C4 on N5 equatorial; C9 on C8 equatorial; C11 on C17 axial; C19 on C18 equatorial; hydrogen bond O15-H···O13 1.85 Å | 0.19

### OCCCN1CC[C@H]2CC[C@](CO)(B(O)O)[C@@H]2[C@H]1/C=N/O

- 1: H22-O1-C2-C3 -61°; O1-C2-C3-C4 -178°; C2-C3-C4-N5 -173°; C3-C4-N5-C6 -74°; C10-C11-C12-O13 -70°; C4 on N5 equatorial; C9 on C8 equatorial; C11 on C17 equatorial; C19 on C18 equatorial; hydrogen bond O15-H···O13 1.89 Å | 0.00
- 2: H22-O1-C2-C3 95°; O1-C2-C3-C4 -67°; C2-C3-C4-N5 -69°; C3-C4-N5-C6 -93°; C10-C11-C12-O13 57°; C4 on N5 equatorial; C9 on C8 equatorial; C11 on C17 equatorial; C19 on C18 equatorial | 2.81
- 3: H22-O1-C2-C3 60°; O1-C2-C3-C4 -178°; C2-C3-C4-N5 -57°; C3-C4-N5-C6 -73°; C10-C11-C12-O13 57°; C4 on N5 equatorial; C9 on C8 equatorial; C11 on C17 equatorial; C19 on C18 equatorial | 5.45
- 4: H22-O1-C2-C3 -65°; O1-C2-C3-C4 -62°; C2-C3-C4-N5 -56°; C3-C4-N5-C6 168°; C10-C11-C12-O13 57° | 11.45
- 5: H22-O1-C2-C3 74°; O1-C2-C3-C4 -64°; C2-C3-C4-N5 -178°; C3-C4-N5-C6 77°; C10-C11-C12-O13 -66° | 14.13

### OCCCN1CC[C@H]2CC[C@](CO)(B(O)O)[C@@H]2[C@@H]1/C=N/O

- 1: H22-O1-C2-C3 -60°; O1-C2-C3-C4 -178°; C2-C3-C4-N5 179°; C3-C4-N5-C6 76°; C10-C11-C12-O13 -66°; hydrogen bond O16-H···O13 1.88 Å | 0.00
- 2: H22-O1-C2-C3 69°; O1-C2-C3-C4 63°; C2-C3-C4-N5 170°; C3-C4-N5-C6 -175°; C10-C11-C12-O13 -75°; C4 on N5 equatorial; C9 on C8 equatorial; C11 on C17 equatorial; C19 on C18 axial | 2.73
- 3: H22-O1-C2-C3 -71°; O1-C2-C3-C4 45°; C2-C3-C4-N5 43°; C3-C4-N5-C6 66°; C10-C11-C12-O13 54°; C4 on N5 axial; C9 on C8 equatorial; C11 on C17 equatorial; C19 on C18 axial | 3.36
- 4: H22-O1-C2-C3 176°; O1-C2-C3-C4 178°; C2-C3-C4-N5 64°; C3-C4-N5-C6 78°; C10-C11-C12-O13 -60°; hydrogen bond O13-H···O16 2.10 Å | 3.43
- 5: H22-O1-C2-C3 -62°; O1-C2-C3-C4 -178°; C2-C3-C4-N5 64°; C3-C4-N5-C6 79°; C10-C11-C12-O13 -60°; hydrogen bond O13-H···O15 2.10 Å | 3.53